Calculated conformers (gas phase, atoms numbered as in the SMILES, hydrogens last, ±0.1 kcal/mol)

CC(=O)N[C@](N)(C#N)CC(C)C:

| conformer | shape | ΔE (kcal/mol) |
| --- | --- | --- |
| 1 | C1-C2-N4-C5 -178°; C2-N4-C5-N6 -55°; N4-C5-N6-H17 -57°; N4-C5-C9-C10 -170°; C5-C9-C10-C11 -60°; hydrogen bond N6-H···O3 2.25 Å | 0.00 |
| 2 | C1-C2-N4-C5 176°; C2-N4-C5-N6 58°; N4-C5-N6-H17 -53°; N4-C5-C9-C10 77°; C5-C9-C10-C11 -61°; hydrogen bond N6-H···O3 2.19 Å | 0.28 |
| 3 | C1-C2-N4-C5 173°; C2-N4-C5-N6 57°; N4-C5-N6-H17 -53°; N4-C5-C9-C10 166°; C5-C9-C10-C11 -168°; hydrogen bond N6-H···O3 2.17 Å | 0.40 |
| 4 | C1-C2-N4-C5 -179°; C2-N4-C5-N6 -58°; N4-C5-N6-H17 -55°; N4-C5-C9-C10 67°; C5-C9-C10-C11 171°; hydrogen bond N6-H···O3 2.29 Å | 0.41 |
| 5 | C1-C2-N4-C5 169°; C2-N4-C5-N6 -59°; N4-C5-N6-H17 70°; N4-C5-C9-C10 40°; C5-C9-C10-C11 61° | 1.46 |

CC(=O)N[C@](N)(C#N)C[C@H]1CO1:

| conformer | shape | ΔE (kcal/mol) |
| --- | --- | --- |
| 1 | C1-C2-N4-C5 173°; C2-N4-C5-N6 59°; N4-C5-N6-H17 60°; N4-C5-C9-C10 59°; C5-C9-C10-C11 -142°; hydrogen bond N4-H···O12 2.04 Å; hydrogen bond N6-H···O3 2.22 Å | 0.00 |
| 2 | C1-C2-N4-C5 -163°; C2-N4-C5-N6 -64°; N4-C5-N6-H17 58°; N4-C5-C9-C10 55°; C5-C9-C10-C11 -145°; hydrogen bond N6-H···O3 2.22 Å | 1.56 |
| 3 | C1-C2-N4-C5 -171°; C2-N4-C5-N6 179°; N4-C5-N6-H17 -150°; N4-C5-C9-C10 -51°; C5-C9-C10-C11 -136°; hydrogen bond N6-H···O12 2.13 Å | 2.92 |
| 4 | C1-C2-N4-C5 179°; C2-N4-C5-N6 -56°; N4-C5-N6-H17 -58°; N4-C5-C9-C10 54°; C5-C9-C10-C11 91°; hydrogen bond N6-H···O3 2.28 Å | 3.79 |
| 5 | C1-C2-N4-C5 178°; C2-N4-C5-N6 -54°; N4-C5-N6-H17 -63°; N4-C5-C9-C10 173°; C5-C9-C10-C11 -153°; hydrogen bond N6-H···O3 2.22 Å | 4.25 |

CC(=O)N[C@](N)(C#N)Cc1ccc(C#N)cc1:

| conformer | shape | ΔE (kcal/mol) |
| --- | --- | --- |
| 1 | C1-C2-N4-C5 -175°; C2-N4-C5-N6 -61°; N4-C5-N6-H22 59°; N4-C5-C9-C10 47°; C5-C9-C10-C11 -96° | 0.00 |
| 2 | C1-C2-N4-C5 174°; C2-N4-C5-N6 60°; N4-C5-N6-H22 -62°; N4-C5-C9-C10 53°; C5-C9-C10-C11 80°; hydrogen bond N6-H···O3 2.14 Å | 1.20 |
| 3 | C1-C2-N4-C5 177°; C2-N4-C5-N6 60°; N4-C5-N6-H22 -61°; N4-C5-C9-C10 -178°; C5-C9-C10-C11 -87°; hydrogen bond N6-H···O3 2.18 Å | 1.24 |
| 4 | C1-C2-N4-C5 176°; C2-N4-C5-N6 177°; N4-C5-N6-H22 169°; N4-C5-C9-C10 -178°; C5-C9-C10-C11 96° | 1.49 |
| 5 | C1-C2-N4-C5 -174°; C2-N4-C5-N6 58°; N4-C5-N6-H22 -174°; N4-C5-C9-C10 -50°; C5-C9-C10-C11 -75°; hydrogen bond N6-H···O3 2.22 Å | 2.15 |